# Calculated enthalpies of homolysis (gas phase, 298.15 K, ±2 kJ/mol)

## CC=CC=NC(F)(F)F

bond	radicals formed	enthalpy of homolysis (kJ/mol)
C-C	[CH]=CC + [CH]=NC(F)(F)F	460.0
C-F	CC=CC=N[C](F)F + [F] (fluorine atom)	456.3
C-H	C[C]=CC=NC(F)(F)F + [H] (hydrogen atom)	455.5
C-H	CC=[C]C=NC(F)(F)F + [H] (hydrogen atom)	453.1
C-C	[CH3] (methyl radical) + [CH]=CC=NC(F)(F)F	435.0
C-H	CC=C[C]=NC(F)(F)F + [H] (hydrogen atom)	419.4
C-N	CC=CC=[N] + F[C](F)F	371.5
C-H	[CH2]C=CC=NC(F)(F)F + [H] (hydrogen atom)	349.5

## COc1cncc(C#N)c1

bond	radicals formed	enthalpy of homolysis (kJ/mol)
C-C	COc1c[c]cnc1 + [C]#N	554.6
C-H	COc1[c]c(C#N)cnc1 + [H] (hydrogen atom)	477.5
C-H	COc1cn[c]c(C#N)c1 + [H] (hydrogen atom)	459.3
C-H	COc1[c]ncc(C#N)c1 + [H] (hydrogen atom)	445.6
C-O	C[O] (methoxy radical) + N#Cc1c[c]cnc1	429.1
C-H	[CH2]Oc1cncc(C#N)c1 + [H] (hydrogen atom)	412.8
C-O	[CH3] (methyl radical) + N#Cc1cncc([O])c1	287.6

## COCC1CCC=CC1CO

bond	radicals formed	enthalpy of homolysis (kJ/mol)
C-H	COCC1CCC=[C]C1CO + [H] (hydrogen atom)	457.6
C-H	COCC1CC[C]=CC1CO + [H] (hydrogen atom)	457.6
O-H	COCC1CCC=CC1C[O] + [H] (hydrogen atom)	445.1
C-H	COCC1[CH]CC=CC1CO + [H] (hydrogen atom)	414.4
C-H	[CH2]OCC1CCC=CC1CO + [H] (hydrogen atom)	406.5
C-O	[CH2]C1C=CCCC1COC + [OH] (hydroxyl radical)	403.2
C-H	COC[C]1CCC=CC1CO + [H] (hydrogen atom)	400.3
C-H	CO[CH]C1CCC=CC1CO + [H] (hydrogen atom)	400.0
C-H	COCC1CCC=CC1[CH]O + [H] (hydrogen atom)	395.6
C-C	[CH2]OC + OCC1[CH]CCC=C1	365.5
C-O	C[O] (methoxy radical) + [CH2]C1CCC=CC1CO	365.3
C-O	[CH3] (methyl radical) + [O]CC1CCC=CC1CO	353.4
C-H	COCC1C[CH]C=CC1CO + [H] (hydrogen atom)	351.5
C-H	COCC1CCC=C[C]1CO + [H] (hydrogen atom)	349.6
C-C	COCC1[CH]C=CCC1 + [CH2]O	301.6

## CCc1cncc(NC(C)=O)c1

bond	radicals formed	enthalpy of homolysis (kJ/mol)
C-H	CCc1[c]c(NC(C)=O)cnc1 + [H] (hydrogen atom)	471.2
C-N	CCc1c[c]cnc1 + CC([NH])=O	460.4
C-H	CCc1[c]ncc(NC(C)=O)c1 + [H] (hydrogen atom)	452.5
C-H	CCc1cn[c]c(NC(C)=O)c1 + [H] (hydrogen atom)	443.1
C-C	[CH2]C (ethyl radical) + CC(=O)Nc1c[c]cnc1	431.0
C-H	[CH2]Cc1cncc(NC(C)=O)c1 + [H] (hydrogen atom)	426.3
C-H	[CH2]C(=O)Nc1cncc(CC)c1 + [H] (hydrogen atom)	409.8
N-H	CCc1cncc([N]C(C)=O)c1 + [H] (hydrogen atom)	405.3
C-C	CCc1cncc(N[C]=O)c1 + [CH3] (methyl radical)	369.6
C-H	C[CH]c1cncc(NC(C)=O)c1 + [H] (hydrogen atom)	368.6
C-N	CCc1cncc([NH])c1 + C[C]=O (acetyl radical)	349.2
C-C	[CH3] (methyl radical) + [CH2]c1cncc(NC(C)=O)c1	326.5

## Cc1ccc2cc(Br)oc2c1

bond	radicals formed	enthalpy of homolysis (kJ/mol)
C-H	Cc1ccc2[c]c(Br)oc2c1 + [H] (hydrogen atom)	506.9
C-H	Cc1[c]c2oc(Br)cc2cc1 + [H] (hydrogen atom)	482.1
C-H	Cc1c[c]c2cc(Br)oc2c1 + [H] (hydrogen atom)	475.0
C-H	Cc1[c]cc2cc(Br)oc2c1 + [H] (hydrogen atom)	473.3
C-C	[CH3] (methyl radical) + Brc1cc2cc[c]cc2o1	433.3
C-H	[CH2]c1ccc2cc(Br)oc2c1 + [H] (hydrogen atom)	371.4
C-Br	Cc1ccc2c[c]oc2c1 + [Br] (bromine atom)	359.9

## NCC1CCCC(Cl)C1

bond	radicals formed	enthalpy of homolysis (kJ/mol)
C-H	NCC1CC[CH]C(Cl)C1 + [H] (hydrogen atom)	420.0
C-H	NCC1[CH]CCC(Cl)C1 + [H] (hydrogen atom)	415.2
N-H	[NH]CC1CCCC(Cl)C1 + [H] (hydrogen atom)	414.7
C-H	NCC1C[CH]CC(Cl)C1 + [H] (hydrogen atom)	414.3
C-H	NCC1[CH]C(Cl)CCC1 + [H] (hydrogen atom)	410.5
C-H	NC[C]1CCCC(Cl)C1 + [H] (hydrogen atom)	407.9
C-H	NCC1CCC[C](Cl)C1 + [H] (hydrogen atom)	404.1
C-H	N[CH]C1CCCC(Cl)C1 + [H] (hydrogen atom)	385.8
C-Cl	NCC1C[CH]CCC1 + [Cl] (chlorine atom)	360.9
C-N	[NH2] (amino radical) + [CH2]C1CCCC(Cl)C1	358.1
C-C	[CH2]N + ClC1C[CH]CCC1	340.6

## CC(C)(C)C(O)C=CC(=O)C1CCC1

bond	radicals formed	enthalpy of homolysis (kJ/mol)
C-H	CC(C)(C)C(O)C=[C]C(=O)C1CCC1 + [H] (hydrogen atom)	454.3
O-H	CC(C)(C)C([O])C=CC(=O)C1CCC1 + [H] (hydrogen atom)	444.4
C-H	CC(C)(C)C(O)[C]=CC(=O)C1CCC1 + [H] (hydrogen atom)	442.6
C-H	[CH2]C(C)(C)C(O)C=CC(=O)C1CCC1 + [H] (hydrogen atom)	426.4
C-H	CC(C)(C)C(O)C=CC(=O)C1[CH]CC1 + [H] (hydrogen atom)	424.0
C-H	CC(C)(C)C(O)C=CC(=O)C1C[CH]C1 + [H] (hydrogen atom)	419.8
C-C	CC(C)(C)[CH]O + [CH]=CC(=O)C1CCC1	410.9
C-C	[CH]=CC(O)C(C)(C)C + O=[C]C1CCC1	405.0
C-H	CC(C)(C)C(O)C=CC(=O)[C]1CCC1 + [H] (hydrogen atom)	376.7
C-C	[CH3] (methyl radical) + C[C](C)C(O)C=CC(=O)C1CCC1	364.0
C-C	CC(C)(C)C(O)C=C[C]=O + [CH]1CCC1	356.0
C-O	CC(C)(C)[CH]C=CC(=O)C1CCC1 + [OH] (hydroxyl radical)	339.0
C-H	CC(C)(C)[C](O)C=CC(=O)C1CCC1 + [H] (hydrogen atom)	280.2
C-C	C[C](C)C (tert-butyl radical) + O=C(C=C[CH]O)C1CCC1	234.2

## CN(C)C1CCCC(N)O1

bond	radicals formed	enthalpy of homolysis (kJ/mol)
N-H	CN(C)C1CCCC([NH])O1 + [H] (hydrogen atom)	429.0
C-H	CN(C)C1CC[CH]C(N)O1 + [H] (hydrogen atom)	421.7
C-H	CN(C)C1[CH]CCC(N)O1 + [H] (hydrogen atom)	417.7
C-H	CN(C)C1C[CH]CC(N)O1 + [H] (hydrogen atom)	413.9
C-H	CN(C)C1CCC[C](N)O1 + [H] (hydrogen atom)	395.0
C-H	[CH2]N(C)C1CCCC(N)O1 + [H] (hydrogen atom)	392.8
C-H	CN(C)[C]1CCCC(N)O1 + [H] (hydrogen atom)	388.7
C-N	CN(C)C1CCC[CH]O1 + [NH2] (amino radical)	375.5
C-N	C[N]C + NC1CCC[CH]O1	337.6
C-N	[CH3] (methyl radical) + C[N]C1CCCC(N)O1	336.7